Calculated geometry (isolated molecules, Å, at the energy minimum)

23
C10H11NO
H -2.414 -0.914 2.652
H 1.855 -0.661 2.866
C 1.024 -0.814 0.897
C 0.948 -0.741 2.284
C 0.164 0.387 -2.029
N 0.651 2.221 -1.168
C -0.288 -0.774 2.922
H -2.276 -1.047 0.192
H 0.893 3.059 -0.668
H 1.988 -0.784 0.406
O 2.593 0.927 -1.507
H -0.345 -0.719 4.000
H -1.194 2.158 -2.268
H 0.144 0.296 -3.114
C -0.137 -0.921 0.128
C -1.449 -0.882 2.165
C -1.370 -0.955 0.778
C -0.636 1.611 -1.510
H -0.986 -1.405 -1.767
H 0.754 -1.626 -1.684
C 1.411 1.155 -1.553
H -1.263 1.402 -0.645
C -0.064 -0.973 -1.376
SMILES: O=C1NC[C@@H]1Cc1ccccc1

23
C10H8BrNO2S
C -1.352 2.600 2.168
C -0.366 -3.285 -1.106
N -0.409 -2.534 -0.052
H -1.473 3.143 1.234
H -2.059 1.779 2.245
C 0.902 0.629 -1.494
C -0.032 -0.404 0.946
C 0.079 -2.882 -2.391
H 1.272 1.014 -2.435
H 0.076 -3.585 -3.209
O 0.378 1.133 3.422
C 0.852 1.434 -0.385
C 0.375 0.901 0.831
H -1.452 3.273 3.017
C 0.478 -0.718 -1.422
O 1.202 3.039 2.044
H -0.370 -0.811 1.888
S 0.290 1.953 2.252
H 0.855 -1.231 -3.494
H 1.191 2.459 -0.414
C 0.010 -1.239 -0.192
C 0.502 -1.593 -2.537
Br -0.949 -5.076 -0.915
SMILES: CS(=O)(=O)c1ccc2ccc(Br)nc2c1

22
C6H8BO6P
H -3.130 -1.117 0.764
O -1.704 0.090 3.550
C 0.704 -0.189 1.512
O -3.571 1.139 2.133
H 2.766 -0.429 -4.190
C 0.010 0.440 -0.719
H -0.091 1.020 -3.332
H 3.059 -1.011 -0.789
C 1.888 -0.689 0.978
B 1.510 0.025 -2.793
H -3.832 1.452 3.003
H -0.758 0.892 -1.335
O 0.692 0.622 -3.710
H 2.619 -1.129 1.642
C 2.135 -0.622 -0.386
P -2.292 0.221 2.232
H 0.500 -0.224 2.572
O 2.664 -0.537 -3.242
C -0.226 0.364 0.644
C 1.201 -0.051 -1.259
O -2.717 -1.173 1.629
O -1.426 0.908 1.096
SMILES: O=P(O)(O)Oc1cccc(B(O)O)c1